Electron affinities of radicals (calculated, isolated molecules, 298.15 K, ±2 kJ/mol)

radical: anion, electron affinity (kJ/mol)
COCC([CH]C(N)=O)(OC)OC: COCC([CH-]C(N)=O)(OC)OC, 180.3
COCC([CH]C(=O)OC)(OC)OC: COCC([CH-]C(=O)OC)(OC)OC, 210.8
COCC(CC([NH])=O)(OC)OC: COCC(CC([NH-])=O)(OC)OC, 298.9